Computed reaction thermochemistry (gas phase, 298.15 K, ±0.03 eV):

| reaction | reaction enthalpy (eV) |
| --- | --- |
| isopropylbenzene (CC(C)c1ccccc1) + chlorine (ClCl) → CC(C)c1cccc(Cl)c1 + hydrogen chloride (Cl) | -1.294 |
| isopropylbenzene (CC(C)c1ccccc1) + nitric acid (O[N+](=O)[O-]) → CC(C)c1ccccc1[N+](=O)[O-] + water (O) | -1.204 |
| isopropylbenzene (CC(C)c1ccccc1) + chlorine (ClCl) → CC(C)c1ccc(Cl)cc1 + hydrogen chloride (Cl) | -1.283 |
| isopropylbenzene (CC(C)c1ccccc1) + chlorine (ClCl) → CC(C)(Cl)c1ccccc1 + hydrogen chloride (Cl) | -1.349 |
| isopropylbenzene (CC(C)c1ccccc1) + methane (C) → propane (CCC) + toluene (Cc1ccccc1) | 0.163 |
| isopropylbenzene (CC(C)c1ccccc1) + nitric acid (O[N+](=O)[O-]) → CC(C)c1ccc([N+](=O)[O-])cc1 + water (O) | -1.356 |
| isopropylbenzene (CC(C)c1ccccc1) + chlorine (ClCl) → CC(CCl)c1ccccc1 + hydrogen chloride (Cl) | -1.253 |
| CN(C)C(NC(=O)c1ccccc1)S(C)(=O)=O + chlorine (ClCl) → CN(C)C(NC(=O)c1ccccc1Cl)S(C)(=O)=O + hydrogen chloride (Cl) | -1.171 |
| CN(C)C(NC(=O)c1ccccc1)S(C)(=O)=O + chlorine (ClCl) → CN(C)C(Cl)(NC(=O)c1ccccc1)S(C)(=O)=O + hydrogen chloride (Cl) | -1.082 |
| CN(C)C(NC(=O)c1ccccc1)S(C)(=O)=O + methane (C) → CN(C)C(NC=O)S(C)(=O)=O + toluene (Cc1ccccc1) | 0.399 |
| CN(C)C(NC(=O)c1ccccc1)S(C)(=O)=O + water (O) → CN(C)C(N)S(C)(=O)=O + benzoic acid (O=C(O)c1ccccc1) | 0.107 |
| CN(C)C(NC(=O)c1ccccc1)S(C)(=O)=O + nitric acid (O[N+](=O)[O-]) → CN(C)C(NC(=O)c1ccc([N+](=O)[O-])cc1)S(C)(=O)=O + water (O) | -1.279 |
| CN(C)C(NC(=O)c1ccccc1)S(C)(=O)=O + chlorine (ClCl) → CN(C)C(NC(=O)c1ccc(Cl)cc1)S(C)(=O)=O + hydrogen chloride (Cl) | -1.263 |
| CN(C)C(NC(=O)c1ccccc1)S(C)(=O)=O + nitric acid (O[N+](=O)[O-]) → CN(C)C(NC(=O)c1ccccc1[N+](=O)[O-])S(C)(=O)=O + water (O) | -1.118 |
| CN(C)C(NC(=O)c1ccccc1)S(C)(=O)=O + chlorine (ClCl) → CN(CCl)C(NC(=O)c1ccccc1)S(C)(=O)=O + hydrogen chloride (Cl) | -1.372 |
| CC(=O)c1cc(C)n[nH]1 + chlorine (ClCl) → CC(=O)c1[nH]nc(C)c1Cl + hydrogen chloride (Cl) | -1.159 |
| CC(=O)c1cc(C)n[nH]1 + methanol (CO) → COC(C)(O)c1cc(C)n[nH]1 | -0.260 |
| CC(=O)c1cc(C)n[nH]1 + hydroxylamine (NO) → CC(=NO)c1cc(C)n[nH]1 + water (O) | -0.474 |
| CC(=O)c1cc(C)n[nH]1 + chlorine (ClCl) → CC(=O)c1cc(CCl)n[nH]1 + hydrogen chloride (Cl) | -1.143 |
| CC(=O)c1cc(C)n[nH]1 + hydrogen cyanide (C#N) → Cc1cc(C(C)(O)C#N)[nH]n1 | -0.209 |
| CC(=O)c1cc(C)n[nH]1 + nitric acid (O[N+](=O)[O-]) → CC(=O)c1[nH]nc(C)c1[N+](=O)[O-] + water (O) | -1.071 |
| CC(=N)OCc1ccc(Cl)cc1 + hydrogen ([H][H]) → CC(N)OCc1ccc(Cl)cc1 | -0.544 |
| CC(=N)OCc1ccc(Cl)cc1 + nitric acid (O[N+](=O)[O-]) → CC(=N)OCc1ccc(Cl)cc1[N+](=O)[O-] + water (O) | -1.155 |
| CC(=N)OCc1ccc(Cl)cc1 + chlorine (ClCl) → CC(=N)OC(Cl)c1ccc(Cl)cc1 + hydrogen chloride (Cl) | -1.295 |
| CC(=N)OCc1ccc(Cl)cc1 + methane (C) → COC(C)=N + Cc1ccc(Cl)cc1 | 0.169 |
| CC(=N)OCc1ccc(Cl)cc1 + chlorine (ClCl) → CC(=N)OCc1ccc(Cl)c(Cl)c1 + hydrogen chloride (Cl) | -1.185 |
| CC(=N)OCc1ccc(Cl)cc1 + chlorine (ClCl) → CC(=N)OCc1ccc(Cl)cc1Cl + hydrogen chloride (Cl) | -1.251 |
| CC(=N)OCc1ccc(Cl)cc1 + chlorine (ClCl) → N=C(CCl)OCc1ccc(Cl)cc1 + hydrogen chloride (Cl) | -1.125 |
| CC(=N)OCc1ccc(Cl)cc1 + nitric acid (O[N+](=O)[O-]) → CC(=N)OCc1ccc(Cl)c([N+](=O)[O-])c1 + water (O) | -1.027 |